Calculated isomers (isolated molecules, 298.15 K)

**C9H18SSi (±0.2 kcal/mol)**

isomer	ΔH relative to the lowest isomer listed (kcal/mol)
C=C[C@H](S/C=C\C)[Si](C)(C)C	0.0
C=C[C@H](S/C=C/C)[Si](C)(C)C	0.4

**C8H13NO (±0.2 kcal/mol)**

isomer	ΔH relative to the lowest isomer listed (kcal/mol)
C#CC/C(CCOC)=N/C	0.0
C#CC/C(CCOC)=N\C	0.4

**C9H8ClN5OS (±0.3 kcal/mol)**

isomer	ΔH relative to the lowest isomer listed (kcal/mol)
CSc1c(Cl)c(/C=N/O)c2ncnnc2c1N	0.0
CSc1c(Cl)c(/C=N\O)c2ncnnc2c1N	0.3

**C7H13NO4 (±0.5 kcal/mol)**

isomer	ΔH relative to the lowest isomer listed (kcal/mol)
CC(=O)OCN(C)C(=O)CCO	0.0
COCCC(=N)OCCC(=O)O	16.1
CC(=O)O[C@H]1CN(CO)CCO1	18.1
COC(=O)N1CCO[C@H](OC)C1	19.7
CC(=O)ON1CCO[C@H](CO)C1	49.8
COC(=O)[C@H]1CN(OC)CCO1	64.2
CO[C@H]1OC[C@H](C=O)C[C@H]1NO	65.7
CC(C)(C)[C@H](O)C(=O)C[N+](=O)[O-]	74.2

**C11H16ClN9O3 (±0.3 kcal/mol)**

isomer	ΔH relative to the lowest isomer listed (kcal/mol)
CN(C)[C@H](CONc1nnoc1/C=N/O)[C@@H](Cl)Nc1ccnnn1	0.0
CN(C)[C@H](CONc1nnoc1/C=N\O)[C@H](Cl)Nc1ccnnn1	0.7
CN(C)[C@H](CONc1nnoc1/C=N\O)[C@@H](Cl)Nc1ccnnn1	0.9
CN(C)[C@H](CONc1nnoc1/C=N/O)[C@H](Cl)Nc1ccnnn1	2.5

**C4H6BrNOS (±0.4 kcal/mol)**

isomer	ΔH relative to the lowest isomer listed (kcal/mol)
O=C1C[C@H](Br)CN1S	0.0
O=C1C[C@H](S)CN1Br	12.2
C[S@](=O)[C@H](Br)CC#N	23.3
C[S@](=O)[C@H](C#N)CBr	25.0

**C5H4N2O3 (±0.2 kcal/mol)**

isomer	ΔH relative to the lowest isomer listed (kcal/mol)
N#C[C@H]1C(=O)N[C@@H]1C(=O)O	0.0
N#C[C@H]1C(=O)N[C@H]1C(=O)O	0.2

**C5H4N2O2 (±0.4 kcal/mol)**

isomer	ΔH relative to the lowest isomer listed (kcal/mol)
O=C(O)c1cncnc1	0.0
O=C(O)c1ncccn1	2.6
O=C(O)c1cnccn1	3.5
O=Cc1ccnc(O)n1	9.0
O=Cc1cnc(O)nc1	9.0
O=Cc1nccc(O)n1	10.7
O=Cc1cnc(O)cn1	14.6
O=Cc1c[nH]c(C=O)n1	15.0
O=Cc1ncc(O)cn1	23.1
O=Cc1cc(C=O)[nH]n1	28.8
N#Cc1cc(CO)on1	56.4
O=[N+]([O-])c1ccncc1	74.3